Bond strengths (calculated, gas phase, 298.15 K, some bonds left out, machine-learned potential, ±0.02 eV)

CP(C)c1cc[nH]c1

bond: radicals formed; bond dissociation enthalpy (eV)
- C-P: methyl radical, [CH3] + C[P]c1cc[nH]c1; 3.052
- C-P: C[P]C + [c]1cc[nH]c1; 4.068
- N-H: CP(C)C1=C[N]C=C1 + hydrogen atom, [H]; 4.088
- C-H: [CH2]P(C)c1cc[nH]c1 + hydrogen atom, [H]; 4.219
- C-H: CP(C)c1c[c][nH]c1 + hydrogen atom, [H]; 5.155
- C-H: CP(C)c1[c]c[nH]c1 + hydrogen atom, [H]; 5.156
- C-H: CP(C)c1[c][nH]cc1 + hydrogen atom, [H]; 5.205

CP(C)c1ccc(CCO)cc1

- C-P: methyl radical, [CH3] + C[P]c1ccc(CCO)cc1; 3.035
- C-C: [CH2]c1ccc(P(C)C)cc1 + [CH2]O; 3.265
- C-P: C[P]C + OCCc1cc[c]cc1; 3.705
- C-H: CP(C)c1ccc([CH]CO)cc1 + hydrogen atom, [H]; 3.900
- C-H: CP(C)c1ccc(C[CH]O)cc1 + hydrogen atom, [H]; 4.132
- C-O: [CH2]Cc1ccc(P(C)C)cc1 + hydroxyl radical, [OH]; 4.148
- C-H: [CH2]P(C)c1ccc(CCO)cc1 + hydrogen atom, [H]; 4.207
- C-C: CP(C)c1cc[c]cc1 + [CH2]CO; 4.519
- O-H: CP(C)c1ccc(CC[O])cc1 + hydrogen atom, [H]; 4.586
- C-H: CP(C)c1[c]cc(CCO)cc1 + hydrogen atom, [H]; 4.826
- C-H: CP(C)c1c[c]c(CCO)cc1 + hydrogen atom, [H]; 4.858

CP(C)c1ccc(Cc2ccc3nn[nH]c3c2)c2ccccc12

- C-P: methyl radical, [CH3] + C[P]c1ccc(Cc2ccc3nn[nH]c3c2)c2ccccc12; 3.036
- C-P: C[P]C + [c]1ccc(Cc2ccc3nn[nH]c3c2)c2ccccc12; 3.696
- C-H: CP(C)c1ccc([CH]c2ccc3nn[nH]c3c2)c2ccccc12 + hydrogen atom, [H]; 3.700
- C-C: [CH2]c1ccc(P(C)C)c2ccccc12 + [c]1ccc2nn[nH]c2c1; 3.938
- C-C: CP(C)c1cc[c]c2ccccc12 + [CH2]c1ccc2nn[nH]c2c1; 3.975
- C-H: [CH2]P(C)c1ccc(Cc2ccc3nn[nH]c3c2)c2ccccc12 + hydrogen atom, [H]; 4.207
- N-H: CP(C)c1ccc(Cc2ccc3c(c2)[N]N=N3)c2ccccc12 + hydrogen atom, [H]; 4.469
- C-H: CP(C)c1[c]cc(Cc2ccc3nn[nH]c3c2)c2ccccc12 + hydrogen atom, [H]; 4.803
- C-H: CP(C)c1ccc(Cc2ccc3nn[nH]c3c2)c2ccc[c]c12 + hydrogen atom, [H]; 4.827
- C-H: CP(C)c1ccc(Cc2ccc3nn[nH]c3c2)c2[c]cccc12 + hydrogen atom, [H]; 4.862
- C-H: CP(C)c1c[c]c(Cc2ccc3nn[nH]c3c2)c2ccccc12 + hydrogen atom, [H]; 4.866
- C-H: CP(C)c1ccc(Cc2ccc3nn[nH]c3c2)c2cc[c]cc12 + hydrogen atom, [H]; 4.888
- C-H: CP(C)c1ccc(Cc2ccc3nn[nH]c3c2)c2c[c]ccc12 + hydrogen atom, [H]; 4.892
- C-H: CP(C)c1ccc(Cc2[c]cc3nn[nH]c3c2)c2ccccc12 + hydrogen atom, [H]; 4.906
- C-H: CP(C)c1ccc(Cc2[c]c3[nH]nnc3cc2)c2ccccc12 + hydrogen atom, [H]; 4.967
- C-H: CP(C)c1ccc(Cc2c[c]c3nn[nH]c3c2)c2ccccc12 + hydrogen atom, [H]; 4.974

CP(C)c1ccc(Cn2ncnn2)nn1

- C-P: methyl radical, [CH3] + C[P]c1ccc(Cn2ncnn2)nn1; 3.082
- C-P: C[P]C + [c]1ccc(Cn2ncnn2)nn1; 3.596
- C-H: CP(C)c1ccc([CH]n2ncnn2)nn1 + hydrogen atom, [H]; 3.770
- C-N: [CH2]c1ccc(P(C)C)nn1 + C1=N[N]N=N1; 3.922
- C-C: CP(C)c1cc[c]nn1 + [CH2]n1ncnn1; 4.119
- C-H: [CH2]P(C)c1ccc(Cn2ncnn2)nn1 + hydrogen atom, [H]; 4.245
- C-H: CP(C)c1[c]cc(Cn2ncnn2)nn1 + hydrogen atom, [H]; 4.807
- C-H: CP(C)c1c[c]c(Cn2ncnn2)nn1 + hydrogen atom, [H]; 4.851
- C-H: CP(C)c1ccc(Cn2n[c]nn2)nn1 + hydrogen atom, [H]; 5.265

CP(C)c1ccc(NO)cc1N

- N-O: CP(C)c1ccc([NH])cc1N + hydroxyl radical, [OH]; 2.156
- C-P: methyl radical, [CH3] + C[P]c1ccc(NO)cc1N; 3.021
- O-H: CP(C)c1ccc(N[O])cc1N + hydrogen atom, [H]; 3.071
- N-H: CP(C)c1ccc([N]O)cc1N + hydrogen atom, [H]; 3.201
- C-N: CP(C)c1cc[c]cc1N + [NH]O; 3.679
- C-P: C[P]C + Nc1[c]ccc(NO)c1; 3.830
- N-H: CP(C)c1ccc(NO)cc1[NH] + hydrogen atom, [H]; 3.999
- C-H: [CH2]P(C)c1ccc(NO)cc1N + hydrogen atom, [H]; 4.214
- C-N: CP(C)c1[c]cc(NO)cc1 + amino radical, [NH2]; 4.526
- C-H: CP(C)c1[c]cc(NO)cc1N + hydrogen atom, [H]; 4.807
- C-H: CP(C)c1c[c]c(NO)cc1N + hydrogen atom, [H]; 4.938
- C-H: CP(C)c1ccc(NO)[c]c1N + hydrogen atom, [H]; 4.944

CP(C)c1ccc([N+](=O)[O-])c(Nc2cc(C(C)(C)C)c(F)cn2)c1

- C-P: methyl radical, [CH3] + C[P]c1ccc([N+](=O)[O-])c(Nc2cc(C(C)(C)C)c(F)cn2)c1; 3.053
- C-C: C[C](C)c1cc(Nc2cc(P(C)C)ccc2[N+](=O)[O-])ncc1F + methyl radical, [CH3]; 3.367
- C-P: C[P]C + CC(C)(C)c1cc(Nc2c[c]ccc2[N+](=O)[O-])ncc1F; 3.734
- N-H: CP(C)c1ccc([N+](=O)[O-])c([N]c2cc(C(C)(C)C)c(F)cn2)c1 + hydrogen atom, [H]; 4.058
- C-N: CP(C)c1ccc([N+](=O)[O-])c([NH])c1 + CC(C)(C)c1c[c]ncc1F; 4.097
- C-N: CP(C)c1c[c]c([N+](=O)[O-])cc1 + CC(C)(C)c1cc([NH])ncc1F; 4.138
- C-H: [CH2]P(C)c1ccc([N+](=O)[O-])c(Nc2cc(C(C)(C)C)c(F)cn2)c1 + hydrogen atom, [H]; 4.237
- C-C: CP(C)c1ccc([N+](=O)[O-])c(Nc2c[c]c(F)cn2)c1 + tert-butyl radical, C[C](C)C; 4.421
- C-H: [CH2]C(C)(C)c1cc(Nc2cc(P(C)C)ccc2[N+](=O)[O-])ncc1F + hydrogen atom, [H]; 4.447
- C-H: CP(C)c1ccc([N+](=O)[O-])c(Nc2cc(C(C)(C)C)c(F)[c]n2)c1 + hydrogen atom, [H]; 4.718
- C-H: CP(C)c1[c]c(Nc2cc(C(C)(C)C)c(F)cn2)c([N+](=O)[O-])cc1 + hydrogen atom, [H]; 4.747
- C-H: CP(C)c1ccc([N+](=O)[O-])c(Nc2[c]c(C(C)(C)C)c(F)cn2)c1 + hydrogen atom, [H]; 4.861
- C-H: CP(C)c1[c]cc([N+](=O)[O-])c(Nc2cc(C(C)(C)C)c(F)cn2)c1 + hydrogen atom, [H]; 4.916
- C-H: CP(C)c1c[c]c([N+](=O)[O-])c(Nc2cc(C(C)(C)C)c(F)cn2)c1 + hydrogen atom, [H]; 4.944
- C-F: CP(C)c1ccc([N+](=O)[O-])c(Nc2cc(C(C)(C)C)[c]cn2)c1 + fluorine atom, [F]; 5.372

CP(C)c1ccc2ccccc2c1

- C-P: methyl radical, [CH3] + C[P]c1ccc2ccccc2c1; 3.032
- C-P: C[P]C + [c]1ccc2ccccc2c1; 3.719
- C-H: [CH2]P(C)c1ccc2ccccc2c1 + hydrogen atom, [H]; 4.208
- C-H: CP(C)c1[c]cc2ccccc2c1 + hydrogen atom, [H]; 4.836
- C-H: CP(C)c1[c]c2ccccc2cc1 + hydrogen atom, [H]; 4.852
- C-H: CP(C)c1c[c]c2ccccc2c1 + hydrogen atom, [H]; 4.877
- C-H: CP(C)c1ccc2c[c]ccc2c1 + hydrogen atom, [H]; 4.890
- C-H: CP(C)c1ccc2cc[c]cc2c1 + hydrogen atom, [H]; 4.891
- C-H: CP(C)c1ccc2[c]cccc2c1 + hydrogen atom, [H]; 4.903
- C-H: CP(C)c1ccc2ccc[c]c2c1 + hydrogen atom, [H]; 4.909

CP(C)c1cccc(C#CC=O)c1

- C-P: methyl radical, [CH3] + C[P]c1cccc(C#CC=O)c1; 3.049
- C-P: C[P]C + O=CC#Cc1c[c]ccc1; 3.712
- C-H: CP(C)c1cccc(C#C[C]=O)c1 + hydrogen atom, [H]; 3.806
- C-H: [CH2]P(C)c1cccc(C#CC=O)c1 + hydrogen atom, [H]; 4.216
- C-H: CP(C)c1[c]ccc(C#CC=O)c1 + hydrogen atom, [H]; 4.846
- C-H: CP(C)c1[c]c(C#CC=O)ccc1 + hydrogen atom, [H]; 4.887
- C-H: CP(C)c1c[c]cc(C#CC=O)c1 + hydrogen atom, [H]; 4.888
- C-C: [C]#Cc1cccc(P(C)C)c1 + formyl radical, [CH]=O; 4.897
- C-H: CP(C)c1cc[c]c(C#CC=O)c1 + hydrogen atom, [H]; 4.948
- C-C: CP(C)c1c[c]ccc1 + [C]#CC=O; 6.092